**Conformers of CO[C@@H]1CSC[C@H](NC(=O)c2nsc(S(C)(=O)=O)n2)C[C@H]1C, calculated (gas phase, atoms numbered as in the SMILES, hydrogens last, ±0.004 eV)**

| conformer | shape | relative energy (eV) |
| --- | --- | --- |
| 1 | C1-O2-C3-C4 64°; C6-C7-N8-C9 155°; C7-N8-C9-O10 -8°; N8-C9-C11-N12 173°; S13-C14-S15-C16 -127° | 0.000 |
| 2 | C1-O2-C3-C4 -83°; C6-C7-N8-C9 154°; C7-N8-C9-O10 -4°; N8-C9-C11-N12 -8°; S13-C14-S15-C16 -139° | 0.017 |
| 3 | C1-O2-C3-C4 -83°; C6-C7-N8-C9 132°; C7-N8-C9-O10 -3°; N8-C9-C11-N12 1°; S13-C14-S15-C16 136° | 0.042 |
| 4 | C1-O2-C3-C4 -75°; C6-C7-N8-C9 149°; C7-N8-C9-O10 -3°; N8-C9-C11-N12 -2°; S13-C14-S15-C16 137° | 0.077 |
| 5 | C1-O2-C3-C4 -56°; C6-C7-N8-C9 125°; C7-N8-C9-O10 -1°; N8-C9-C11-N12 -12°; S13-C14-S15-C16 -143°; hydrogen bond N8-H···O2 2.17 Å | 0.078 |